## Computed proton affinities (gas phase, 298.15 K, ±2 kJ/mol)

### CC(C)c1cc(N)ccn1

ion formed: atom, proton affinity (kJ/mol)
CC(C)c1cc(N)cc[nH+]1: N, 1001
CC(C)c1cc([NH3+])ccn1: N, 851

### CC(C)c1cc(S(C)(=O)=O)ccn1

CC(C)c1cc(S(C)(=O)=O)cc[nH+]1: N, 920
CC(C)c1cc(S(C)(=O)=[OH+])ccn1: O, 809